**Deprotonation enthalpies of CS(=O)(=O)C=CC(O)C(F)F (calculated, isolated molecules, 298.15 K, ±0.02 eV)**

ion formed: atom, deprotonation enthalpy (eV)
CS(=O)(=O)C=CC([O-])C(F)F: O, 15.081
[CH2-]S(=O)(=O)C=CC(O)C(F)F: C, 15.359